Vibrations of CC(C)C[C@H](CO)N(C)C, C8H19NO (calculated, gas phase, harmonic)

Vibrational wavenumbers, cm⁻¹: 38, 78, 81, 127, 163, 198, 236, 245, 260, 267, 278, 310, 330, 394, 416, 418, 488, 534, 565, 587, 778, 840, 856, 932, 973, 976, 978, 1029, 1065, 1076, 1092, 1114, 1123, 1155, 1178, 1196, 1204, 1216, 1251, 1279, 1305, 1326, 1342, 1368, 1382, 1384, 1407, 1423, 1425, 1445, 1459, 1475, 1485, 1492, 1495, 1502, 1506, 1511, 1514, 1519, 1525, 1531, 2962, 2976, 2983, 3011, 3024, 3024, 3030, 3051, 3067, 3074, 3081, 3092, 3097, 3102, 3110, 3114, 3122, 3126, 3692
Zero-point energy: 168.5 kcal/mol
Entropy at 298.15 K (vibrations below 60 cm^-1 counted as 60): 456.6 J/(mol K)
Rotational constants (GHz): 1.686, 0.787, 0.681